**Proton affinities, calculated (gas phase, 298.15 K, machine-learned potential, ±0.5 kcal/mol)**

**C=CC(OC(=O)CC1CCC1)[N+](=O)[O-]**

| ion formed | atom | proton affinity (kcal/mol) |
| --- | --- | --- |
| C=CC(OC(=[OH+])CC1CCC1)[N+](=O)[O-] | O | 193.9 |

**NCc1c[nH]c(F)n1**

| ion formed | atom | proton affinity (kcal/mol) |
| --- | --- | --- |
| [NH3+]Cc1c[nH]c(F)n1 | N | 224.8 |
| NCc1c[nH]c(F)[nH+]1 | N | 223.6 |

**NC(=O)CC(=O)C(O)C=O**

| ion formed | atom | proton affinity (kcal/mol) |
| --- | --- | --- |
| NC(=[OH+])CC(=O)C(O)C=O | O | 211.1 |

**C1=CC(c2ccco2)C=CO1**

| ion formed | atom | proton affinity (kcal/mol) |
| --- | --- | --- |
| C1=CC(c2ccco2)C=C[OH+]1 | O | 184.3 |

**CS(=O)(=O)N1C=CCC1**

| ion formed | atom | proton affinity (kcal/mol) |
| --- | --- | --- |
| CS(=O)(=[OH+])N1C=CCC1 | O | 194.9 |

**CC(=O)CCC(=O)CF**

| ion formed | atom | proton affinity (kcal/mol) |
| --- | --- | --- |
| CC(=[OH+])CCC(=O)CF | O | 207.1 |

**C=C(OCNN)c1nc(C(=O)NCCO)nn1C=Nc1nnno1**

| ion formed | atom | proton affinity (kcal/mol) |
| --- | --- | --- |
| C=C(OCN[NH3+])c1nc(C(=O)NCCO)nn1C=Nc1nnno1 | N | 228.0 |
| C=C(OC[NH2+]N)c1nc(C(=O)NCCO)nn1C=Nc1nnno1 | N | 222.1 |
| C=C(OCNN)c1nc(C(=[OH+])NCCO)nn1C=Nc1nnno1 | O | 220.4 |
| C=C(OCNN)c1nc(C(=O)NCCO)[nH+]n1C=Nc1nnno1 | N | 219.7 |
| C=C(OCNN)c1[nH+]c(C(=O)NCCO)nn1C=Nc1nnno1 | N | 217.8 |
| C=C(OCNN)c1nc(C(=O)NCCO)nn1C=[NH+]c1nnno1 | N | 215.0 |
| C=C(OCNN)c1nc(C(=O)NCCO)nn1C=Nc1[nH+]nno1 | N | 209.8 |
| C=C(OCNN)c1nc(C(=O)NCCO)nn1C=Nc1n[nH+]no1 | N | 207.7 |
| C=C(OCNN)c1nc(C(=O)NCCO)nn1C=Nc1nn[nH+]o1 | N | 195.9 |

**CSN1CCC(C(N)=O)CC1=O**

| ion formed | atom | proton affinity (kcal/mol) |
| --- | --- | --- |
| CSN1CCC(C(N)=O)CC1=[OH+] | O | 225.3 |
| CSN1CCC(C(N)=[OH+])CC1=O | O | 213.2 |
| C[SH+]N1CCC(C(N)=O)CC1=O | S | 207.3 |

**CCC1CCN([N+](=O)[O-])C1**

| ion formed | atom | proton affinity (kcal/mol) |
| --- | --- | --- |
| CCC1CC[NH+]([N+](=O)[O-])C1 | N | 198.3 |

**CC(=O)C1CCCC2CCOC2N1**

| ion formed | atom | proton affinity (kcal/mol) |
| --- | --- | --- |
| CC(=O)C1CCCC2CCOC2[NH2+]1 | N | 230.4 |